Electron affinities of radicals (computed, gas phase, 298.15 K, machine-learned potential, ±0.6 kcal/mol)

radical: anion, electron affinity (kcal/mol)
[NH]C(=O)c1ccc2c(N)c[nH]c2c1: [NH-]C(=O)c1ccc2c(N)c[nH]c2c1, 67.1
[NH]c1c[nH]c2cc(C(N)=O)ccc12: [NH-]c1c[nH]c2cc(C(N)=O)ccc12, 30.3
NC(=O)c1ccc2c(c1)[N]C=C2N: NC(=O)c1ccc2c(N)c[n-]c2c1, 50.8
C=C[CH]C(=O)c1cccc(-c2ccccc2)c1: C=C[CH-]C(=O)c1cccc(-c2ccccc2)c1, 48.9
[O]CCCc1cccc(Cl)c1: [O-]CCCc1cccc(Cl)c1, 51.8
[CH2]S(=O)(=O)c1c(F)cnc(C(=O)Nc2ccccn2)c1C(N)=O: [CH2-]S(=O)(=O)c1c(F)cnc(C(=O)Nc2ccccn2)c1C(N)=O, 72.2
CS(=O)(=O)c1c(F)cnc(C(=O)[N]c2ccccn2)c1C(N)=O: CS(=O)(=O)c1c(F)cnc(C(=O)[N-]c2ccccn2)c1C(N)=O, 80.9
CS(=O)(=O)c1c(F)cnc(C(=O)Nc2ccccn2)c1C([NH])=O: CS(=O)(=O)c1c(F)cnc(C(=O)Nc2ccccn2)c1C([NH-])=O, 82.0
CN(CB([O])O)[N+](=O)[O-]: CN(CB([O-])O)[N+](=O)[O-], 84.0
CCOC(Oc1nccc(Cl)n1)c1c(F)ccc(F)c1[O]: CCOC(Oc1nccc(Cl)n1)c1c(F)ccc(F)c1[O-], 69.6
N#Cc1ccc(CC([S])CN)cc1: N#Cc1ccc(CC([S-])CN)cc1, 63.8